## Calculated conformers (gas phase, atoms numbered as in the SMILES, hydrogens last, ±0.1 kcal/mol)

### CC#CBCCC(=O)O

| conformer | shape | energy above the lowest (kcal/mol) |
| --- | --- | --- |
| 1 | C3-B4-C5-C6 -1°; B4-C5-C6-C7 -59°; C5-C6-C7-O8 148°; C6-C7-O9-H18 -179° | 0.00 |
| 2 | C3-B4-C5-C6 2°; B4-C5-C6-C7 -180°; C5-C6-C7-O8 -104°; C6-C7-O9-H18 -178° | 0.77 |
| 3 | C3-B4-C5-C6 -1°; B4-C5-C6-C7 -180°; C5-C6-C7-O8 100°; C6-C7-O9-H18 177° | 0.79 |
| 4 | C3-B4-C5-C6 176°; B4-C5-C6-C7 179°; C5-C6-C7-O8 102°; C6-C7-O9-H18 177° | 1.70 |
| 5 | C3-B4-C5-C6 173°; B4-C5-C6-C7 177°; C5-C6-C7-O8 -107°; C6-C7-O9-H18 -178° | 1.73 |

### CC#CBCCN

| conformer | shape | energy above the lowest (kcal/mol) |
| --- | --- | --- |
| 1 | C3-B4-C5-C6 8°; B4-C5-C6-N7 66°; C5-C6-N7-H16 -70° | 0.00 |
| 2 | C3-B4-C5-C6 2°; B4-C5-C6-N7 177°; C5-C6-N7-H16 179° | 0.44 |
| 3 | C3-B4-C5-C6 -179°; B4-C5-C6-N7 177°; C5-C6-N7-H16 178° | 1.03 |
| 4 | C3-B4-C5-C6 -180°; B4-C5-C6-N7 179°; C5-C6-N7-H16 58° | 1.26 |

### CC#CBCP(C)C

| conformer | shape | energy above the lowest (kcal/mol) |
| --- | --- | --- |
| 1 | C3-B4-C5-P6 96°; B4-C5-P6-C7 -77° | 0.00 |
| 2 | C3-B4-C5-P6 -99°; B4-C5-P6-C7 173° | 0.02 |
| 3 | C3-B4-C5-P6 -97°; B4-C5-P6-C7 -58° | 0.21 |
| 4 | C3-B4-C5-P6 80°; B4-C5-P6-C7 166° | 0.52 |
| 5 | C3-B4-C5-P6 -88°; B4-C5-P6-C7 -72° | 0.53 |

### CC#CBCS

| conformer | shape | energy above the lowest (kcal/mol) |
| --- | --- | --- |
| 1 | C3-B4-C5-S6 94°; B4-C5-S6-H13 -82° | 0.00 |
| 2 | C3-B4-C5-S6 95°; B4-C5-S6-H13 86° | 0.51 |
| 3 | C3-B4-C5-S6 95°; B4-C5-S6-H13 87° | 0.52 |
| 4 | C3-B4-C5-S6 0°; B4-C5-S6-H13 -179° | 3.69 |
| 5 | C3-B4-C5-S6 180°; B4-C5-S6-H13 -180° | 4.34 |